## Reaction enthalpies from bond strengths (calculated, gas phase, 298.15 K, bond dissociation enthalpies in kJ/mol, ±2 kJ/mol)

O=C(O)CP(=O)(O)O + F → O=C(O)F + CP(=O)(O)O; broken C-C in O=C(O)CP(=O)(O)O 390.4, F-H in F 570.3; formed C-F in O=C(O)F 508.9, C-H in CP(=O)(O)O 434.6; ΔH 960.7 - 943.5 = 17.2 kJ/mol

CC(C#N)C(N)=O + ClCl → NC(=O)Cl + CC(Cl)C#N; broken C-C in CC(C#N)C(N)=O 325.5, Cl-Cl in ClCl 242.0; formed C-Cl in NC(=O)Cl 353.2, C-Cl in CC(Cl)C#N 298.5; ΔH 567.5 - 651.7 = -84.2 kJ/mol

C=Cc1ccc(C=C)cc1 + ClCl → Cl + C=Cc1ccc(C=C)c(Cl)c1; broken H-C in C=Cc1ccc(C=C)cc1 468.8, Cl-Cl in ClCl 242.0; formed H-Cl in Cl 431.1, C-Cl in C=Cc1ccc(C=C)c(Cl)c1 399.9; ΔH 710.8 - 831.0 = -120.2 kJ/mol

Sc1nccc(Br)n1 + F → Fc1nccc(Br)n1 + S; broken C-S in Sc1nccc(Br)n1 367.1, F-H in F 570.3; formed C-F in Fc1nccc(Br)n1 540.7, S-H in S 380.5; ΔH 937.4 - 921.2 = 16.2 kJ/mol